Conformers of Br[C@@H]1CCc2nncc(/N=N/c3cnccn3)c2C1, computed (isolated molecules, atoms numbered as in the SMILES, hydrogens last, ±0.1 kcal/mol):

{"conformer": "1", "shape": "C8-C9-N10-N11 21°; N10-N11-C12-C13 26°", "energy_above_the_lowest_kcal_per_mol": 0.00}
{"conformer": "2", "shape": "C8-C9-N10-N11 -2°; N10-N11-C12-C13 -26°", "energy_above_the_lowest_kcal_per_mol": 0.21}
{"conformer": "3", "shape": "C8-C9-N10-N11 3°; N10-N11-C12-C13 158°", "energy_above_the_lowest_kcal_per_mol": 0.46}
{"conformer": "4", "shape": "C8-C9-N10-N11 -13°; N10-N11-C12-C13 163°", "energy_above_the_lowest_kcal_per_mol": 0.51}
{"conformer": "5", "shape": "C8-C9-N10-N11 153°; N10-N11-C12-C13 -5°", "energy_above_the_lowest_kcal_per_mol": 0.81}